Calculated positions (Å), relaxed molecules. Atoms in the order of the SMILES, hydrogens last

29
C10H16O3
C 0.492 -3.226 -0.155
C 0.339 -1.929 -0.900
O -0.213 -1.859 -1.973
C 0.970 -0.701 -0.263
C 2.349 -0.442 -0.884
O 2.571 0.964 -0.758
C 1.387 1.617 -0.612
O 1.342 2.810 -0.547
C 0.246 0.610 -0.555
C -0.904 0.997 0.397
C -0.378 1.384 1.779
C -1.857 -0.189 0.533
C -1.677 2.173 -0.202
H 1.543 -3.395 0.085
H -0.045 -3.166 0.793
H 0.106 -4.049 -0.747
H 1.082 -0.853 0.812
H 3.161 -0.954 -0.376
H 2.352 -0.704 -1.943
H -0.154 0.540 -1.573
H 0.256 2.268 1.728
H -1.215 1.605 2.440
H 0.194 0.574 2.238
H -2.717 0.099 1.137
H -1.381 -1.036 1.034
H -2.217 -0.523 -0.440
H -2.503 2.445 0.456
H -1.034 3.040 -0.333
H -2.094 1.899 -1.173

SMILES: CC(=O)[C@H]1COC(=O)[C@@H]1C(C)(C)C

20
C5H10BrNO3
C -1.425 0.318 -2.083
O -0.253 -0.219 -1.467
C 0.253 0.493 -0.424
Br 1.132 2.197 -1.189
C 1.389 -0.292 0.209
C 0.877 -1.485 1.008
N 0.325 -2.482 0.272
O 0.999 -1.538 2.217
O -0.754 0.864 0.411
C -0.382 1.524 1.622
H -1.597 -0.295 -2.961
H -2.273 0.265 -1.407
H -1.244 1.351 -2.377
H 1.950 0.340 0.889
H 2.047 -0.616 -0.593
H 0.033 -2.286 -0.669
H -0.135 -3.218 0.778
H -1.316 1.822 2.086
H 0.157 0.846 2.281
H 0.218 2.405 1.397

SMILES: COC(Br)(CC(N)=O)OC

31
C12H14N2O3
O -0.537 2.587 0.389
N -0.909 1.741 -0.388
C -1.029 0.388 0.216
C -0.374 -0.613 -0.733
C 1.111 -0.405 -0.844
C 1.973 -0.971 0.098
C 3.341 -0.749 0.040
C 3.835 0.050 -0.980
N 5.282 0.290 -1.052
O 5.693 0.994 -1.962
O 5.985 -0.229 -0.199
C 3.012 0.627 -1.932
C 1.645 0.395 -1.855
C -2.515 0.129 0.375
C -2.949 -1.166 1.099
C -4.087 -0.354 1.756
C -3.295 0.934 1.439
H -0.536 0.401 1.192
H -0.842 -0.515 -1.714
H -0.587 -1.617 -0.364
H 1.569 -1.593 0.885
H 4.019 -1.179 0.759
H 3.441 1.243 -2.706
H 0.985 0.844 -2.584
H -3.005 0.206 -0.597
H -3.215 -2.026 0.489
H -2.203 -1.465 1.836
H -4.320 -0.562 2.797
H -5.001 -0.411 1.168
H -2.642 1.215 2.265
H -3.846 1.811 1.108

SMILES: O=N[C@H](Cc1ccc([N+](=O)[O-])cc1)C1CCC1

16
C6H8SSi
Si -0.981 0.197 2.588
C -0.339 0.019 0.851
C -0.224 -1.238 0.246
C 0.272 -1.381 -1.043
C 0.667 -0.257 -1.767
S 1.281 -0.508 -3.398
C 0.559 1.005 -1.185
C 0.062 1.133 0.106
H 0.123 0.218 3.570
H -1.861 -0.946 2.900
H -1.734 1.461 2.713
H -0.531 -2.126 0.784
H 0.348 -2.364 -1.488
H 1.519 0.778 -3.671
H 0.857 1.885 -1.739
H -0.018 2.126 0.531

SMILES: [SiH3]c1ccc(S)cc1

16
C5H5NO5
O -1.634 2.372 0.069
C -2.356 1.764 -0.674
C -2.339 0.259 -0.810
O -1.371 -0.330 0.039
C -0.102 -0.162 -0.376
O 0.206 0.341 -1.425
C 0.844 -0.700 0.628
C 2.146 -0.608 0.391
N 3.112 -1.123 1.353
O 4.288 -0.981 1.046
O 2.701 -1.648 2.376
H -3.099 2.272 -1.312
H -3.303 -0.142 -0.502
H -2.159 0.000 -1.854
H 0.467 -1.145 1.535
H 2.598 -0.170 -0.483

SMILES: O=CCOC(=O)/C=C/[N+](=O)[O-]

23
C6H14BrFSi
C -1.274 -1.825 -0.298
Si -0.866 -0.222 0.571
C -1.128 -0.406 2.409
C -1.947 1.149 -0.096
C 0.938 0.208 0.264
C 1.288 0.412 -1.207
C 2.725 0.803 -1.429
F 2.928 1.137 -2.738
Br 3.945 -0.651 -0.992
H -1.147 -1.735 -1.378
H -2.307 -2.119 -0.112
H -0.628 -2.634 0.046
H -2.165 -0.662 2.632
H -0.895 0.519 2.938
H -0.496 -1.194 2.822
H -1.832 1.257 -1.176
H -1.698 2.107 0.363
H -3.001 0.951 0.104
H 1.178 1.115 0.829
H 1.561 -0.587 0.682
H 0.692 1.222 -1.635
H 1.085 -0.486 -1.793
H 3.044 1.638 -0.808

SMILES: C[Si](C)(C)CC[C@H](F)Br